Distorted molecules: computed forces (kcal/mol/Å, ±0.2) and positions (Å); atoms in the order of the SMILES, hydrogens last

CP(C)C[C@H](N)N=O

Energy above the relaxed shape: 6.5 kcal/mol

C1: force (23.4, 9.4, -12.5); at (-1.754, 0.906, -0.584)
P2: force (-12.6, 2.6, -2.8); at (-0.307, 1.272, 0.522)
C3: force (-21.1, -0.3, -61.1); at (-1.146, 1.050, 2.177)
C4: force (30.7, -7.9, 28.3); at (0.583, -0.331, 0.440)
C5: force (-19.2, 36.9, -18.2); at (1.604, -0.488, -0.691)
N6: force (4.9, 3.6, 6.1); at (0.896, -0.578, -1.946)
N7: force (12.7, 30.8, 40.1); at (2.489, -1.652, -0.357)
O8: force (-5.6, -27.4, -29.4); at (2.450, -2.553, -1.120)
H9: force (-12.7, -0.6, 20.5); at (-1.351, 0.886, -1.629)
H10: force (-2.5, -5.0, -0.2); at (-2.222, -0.037, -0.332)
H11: force (-2.7, 0.4, -3.4); at (-2.466, 1.719, -0.466)
H12: force (40.1, 4.8, 46.1); at (-0.453, 1.107, 2.925)
H13: force (-4.7, 8.9, 1.7); at (-1.893, 1.817, 2.289)
H14: force (-8.6, -17.1, 3.2); at (-1.637, 0.102, 2.191)
H15: force (-7.5, 0.2, -14.0); at (1.147, -0.391, 1.405)
H16: force (-8.3, -5.3, -2.5); at (-0.079, -1.190, 0.448)
H17: force (-7.6, -29.6, 4.4); at (2.239, 0.452, -0.727)
H18: force (0.6, -2.9, -4.3); at (1.548, -0.625, -2.713)
H19: force (0.8, -1.4, -2.0); at (0.327, -1.414, -1.964)

COC(CC(N)=O)(OC)C(C)(C)C

Energy above the relaxed shape: 55.7 kcal/mol

C1: force (1.0, -0.1, 0.2); at (-0.926, 2.116, -0.894)
O2: force (1.6, 4.5, 0.2); at (-1.145, 0.745, -0.605)
C3: force (-0.1, -2.1, 1.2); at (-0.298, 0.115, 0.355)
C4: force (18.3, -0.3, 32.9); at (-1.010, -1.219, 0.632)
C5: force (63.6, 18.9, 119.5); at (-1.088, -2.224, -0.502)
N6: force (-50.3, -236.4, -195.1); at (-1.874, -1.669, -1.312)
O7: force (-9.4, -3.5, -22.9); at (-0.553, -3.315, -0.436)
O8: force (0.4, 1.3, 0.1); at (-0.249, 0.875, 1.537)
C9: force (-0.1, -0.1, 0.4); at (-1.477, 1.095, 2.209)
C10: force (-0.2, -0.2, 0.7); at (1.188, -0.033, -0.098)
C11: force (0.1, 0.2, -1.1); at (1.880, -1.084, 0.779)
C12: force (-0.8, 0.6, 0.4); at (1.280, -0.472, -1.561)
C13: force (0.5, -0.5, -1.1); at (1.970, 1.277, 0.065)
H14: force (-0.3, 0.1, -0.1); at (-1.882, 2.518, -1.219)
H15: force (-0.1, 0.4, 0.1); at (-0.586, 2.655, -0.013)
H16: force (-0.2, 0.1, 0.2); at (-0.198, 2.242, -1.697)
H17: force (1.0, 3.0, 4.4); at (-0.529, -1.713, 1.468)
H18: force (2.2, -0.7, 1.1); at (-2.035, -0.975, 0.912)
H19: force (-13.7, 60.7, 86.8); at (-1.823, -2.433, -2.369)
H20: force (-13.8, 154.4, -28.4); at (-2.033, -0.861, -1.676)
H21: force (0.0, -0.2, 0.0); at (-2.271, 1.371, 1.513)
H22: force (0.1, 0.1, -0.3); at (-1.786, 0.221, 2.783)
H23: force (-0.1, 0.0, -0.1); at (-1.299, 1.919, 2.895)
H24: force (-0.1, -0.1, 0.0); at (1.474, -2.082, 0.618)
H25: force (0.2, 0.0, 0.0); at (2.940, -1.112, 0.525)
H26: force (-0.1, 0.1, 0.5); at (1.792, -0.828, 1.833)
H27: force (0.1, -0.3, -0.3); at (2.329, -0.483, -1.855)
H28: force (0.4, 0.2, 0.0); at (0.751, 0.214, -2.223)
H29: force (0.3, -0.5, 0.0); at (0.889, -1.475, -1.719)
H30: force (0.0, -0.1, 0.3); at (1.624, 2.063, -0.602)
H31: force (0.0, 0.1, 0.3); at (1.926, 1.643, 1.086)
H32: force (-0.3, 0.3, 0.0); at (3.014, 1.078, -0.184)

NC[C@H]1C[C@@H]1/C=C\Br

Energy above the relaxed shape: 25.4 kcal/mol

N1: force (32.4, -9.7, -79.5); at (-0.255, -0.655, -2.370)
C2: force (86.2, -40.1, -24.6); at (0.040, -1.495, -1.231)
C3: force (-104.0, 19.4, 81.9); at (-0.450, -0.861, -0.059)
C4: force (39.0, -9.5, -81.1); at (0.142, -1.059, 1.359)
C5: force (109.9, -4.4, -35.2); at (0.218, 0.253, 0.635)
C6: force (-87.9, 25.7, 23.8); at (-0.394, 1.388, 1.181)
C7: force (28.8, 20.9, -1.3); at (-0.212, 2.690, 1.088)
Br8: force (-0.1, 5.7, -2.3); at (1.370, 3.341, 0.258)
H9: force (-26.8, 29.6, 57.1); at (0.148, -1.128, -3.287)
H10: force (-12.7, -32.3, 9.5); at (0.221, 0.281, -2.351)
H11: force (-41.1, 6.7, -11.8); at (1.202, -1.660, -1.038)
H12: force (-1.7, 29.6, -0.8); at (-0.324, -2.555, -1.363)
H13: force (37.3, -11.3, -1.2); at (-1.587, -0.695, -0.055)
H14: force (-4.0, 7.9, 7.0); at (1.028, -1.693, 1.347)
H15: force (-40.8, -7.1, 48.3); at (-0.458, -1.085, 2.176)
H16: force (-25.3, -10.7, 13.8); at (1.233, 0.506, 0.193)
H17: force (7.2, -5.3, 2.4); at (-1.371, 1.207, 1.657)
H18: force (3.8, -15.0, -5.9); at (-0.800, 3.491, 1.547)